Calculated positions (Å), relaxed molecules. Atoms in no particular order

| atom | x (Å) | y (Å) | z (Å) |
| --- | --- | --- | --- |
| H1 | -0.121 | -1.385 | -1.632 |
| H2 | -1.578 | -1.207 | 0.404 |
| Cl3 | 2.820 | 0.109 | 1.884 |
| H4 | -2.218 | -0.475 | -1.061 |
| H5 | -1.426 | 1.659 | -0.160 |
| C6 | -1.439 | -0.381 | -0.297 |
| H7 | 0.896 | -1.524 | 0.661 |
| H8 | 0.628 | 0.820 | 1.445 |
| C9 | 1.450 | 0.502 | 0.819 |
| Cl10 | 1.869 | 1.905 | -0.196 |
| C11 | -0.085 | -0.516 | -0.973 |
| N12 | -1.533 | 0.867 | 0.463 |
| H13 | 1.990 | -0.975 | -0.601 |
| C14 | 1.101 | -0.704 | -0.029 |
| H15 | -2.447 | 0.955 | 0.887 |
| H16 | 0.092 | 0.350 | -1.616 |

Bonds of each atom but hydrogen, with their lengths:
Cl3: C9 1.779
C6: H2 1.092, H4 1.095, C11 1.519, N12 1.464
C9: Cl3 1.779, H8 1.081, Cl10 1.782, C14 1.515
Cl10: C9 1.782
C11: H1 1.091, C6 1.519, C14 1.527, H16 1.093
N12: H5 1.013, C6 1.464, H15 1.011
C14: H7 1.091, C9 1.515, C11 1.527, H13 1.091

SMILES: NCCCC(Cl)Cl

Atoms in the order of the SMILES: N12, C6, C11, C14, C9, Cl3, Cl10


| atom | x (Å) | y (Å) | z (Å) |
| --- | --- | --- | --- |
| C1 | 3.604 | -0.454 | 1.532 |
| H2 | -0.481 | 2.041 | -1.366 |
| O3 | 3.942 | 0.916 | 1.345 |
| C4 | -0.336 | 1.231 | -0.649 |
| H5 | 2.935 | -0.652 | 2.361 |
| C6 | -2.872 | -1.162 | -0.318 |
| H7 | -0.585 | 1.610 | 0.353 |
| C8 | 1.705 | 0.759 | 0.350 |
| C9 | 3.102 | 0.284 | 0.370 |
| H10 | -1.007 | -0.305 | -1.982 |
| C11 | -1.252 | 0.078 | -0.990 |
| C12 | -1.366 | -1.089 | 0.016 |
| H13 | 4.418 | -1.153 | 1.395 |
| H14 | -2.997 | 1.007 | -0.063 |
| H15 | -1.206 | -0.730 | 1.035 |
| H16 | -3.060 | -1.866 | -1.127 |
| H17 | -0.755 | -1.973 | -0.151 |
| H18 | -3.341 | 0.545 | -1.742 |
| H19 | -3.566 | -1.362 | 0.495 |
| C20 | -2.777 | 0.283 | -0.850 |
| H21 | 1.291 | 1.071 | 1.317 |
| N22 | 1.048 | 0.802 | -0.732 |
| H23 | 3.557 | 0.122 | -0.598 |

Bonds of each atom but hydrogen, with their lengths:
C1: O3 1.423, H5 1.084, C9 1.465, H13 1.082
O3: C1 1.423, C9 1.434
C4: H2 1.091, H7 1.100, C11 1.512, N22 1.451
C6: C12 1.544, H16 1.089, H19 1.087, C20 1.543
C8: C9 1.476, H21 1.097, N22 1.267
C9: C1 1.465, O3 1.434, C8 1.476, H23 1.082
C11: C4 1.512, H10 1.091, C12 1.545, C20 1.545
C12: C6 1.544, C11 1.545, H15 1.092, H17 1.088
C20: C6 1.543, C11 1.545, H14 1.092, H18 1.087
N22: C4 1.451, C8 1.267

Double bond: C8=N22

SMILES: C(=N\CC1CCC1)/[C@@H]1CO1

Atoms in the order of the SMILES: C8, N22, C4, C11, C20, C6, C12, C9, C1, O3


| atom | x (Å) | y (Å) | z (Å) |
| --- | --- | --- | --- |
| O1 | 1.623 | -0.805 | -1.483 |
| H2 | 0.181 | -0.895 | 1.257 |
| N3 | -0.588 | 0.208 | -0.356 |
| O4 | -2.621 | 0.973 | -0.851 |
| H5 | 0.841 | 0.718 | 1.097 |
| H6 | 3.348 | -1.370 | -0.090 |
| C7 | 0.485 | -0.142 | 0.528 |
| O8 | -1.952 | 0.927 | 1.309 |
| O9 | 2.658 | -1.032 | 0.495 |
| H10 | -3.397 | 1.331 | -0.410 |
| C11 | -1.733 | 0.718 | 0.137 |
| H12 | -0.470 | 0.056 | -1.343 |
| C13 | 1.625 | -0.688 | -0.286 |

Bonds of each atom but hydrogen, with their lengths:
O1: C13 1.203
N3: C7 1.434, C11 1.347, H12 1.006
O4: H10 0.962, C11 1.353
C7: H2 1.091, N3 1.434, H5 1.091, C13 1.503
O8: C11 1.210
O9: H6 0.966, C13 1.340
C11: N3 1.347, O4 1.353, O8 1.210
C13: O1 1.203, C7 1.503, O9 1.340

Double bonds: O1=C13, O8=C11

SMILES: O=C(O)CNC(=O)O

Atoms in the order of the SMILES: O1, C13, O9, C7, N3, C11, O8, O4


| atom | x (Å) | y (Å) | z (Å) |
| --- | --- | --- | --- |
| H1 | -0.691 | 4.659 | 1.450 |
| C2 | -0.379 | -3.053 | -1.410 |
| H3 | -2.010 | -3.267 | -2.949 |
| H4 | -0.796 | 2.779 | -0.079 |
| C5 | 1.612 | -0.616 | 0.709 |
| H6 | -0.805 | 0.549 | 1.139 |
| C7 | -0.365 | 3.676 | 1.757 |
| H8 | 2.380 | -0.725 | 1.466 |
| H9 | -2.144 | -0.559 | -2.621 |
| C10 | 1.188 | 0.785 | 0.387 |
| H11 | 0.317 | 1.204 | 2.326 |
| H12 | 0.888 | 0.864 | -0.656 |
| C13 | 0.023 | 1.248 | 1.275 |
| H14 | -0.013 | -4.050 | -1.239 |
| C15 | -0.421 | 2.633 | 0.929 |
| C16 | -1.517 | -1.302 | -2.167 |
| C17 | 0.083 | -1.922 | -0.800 |
| H18 | 1.526 | -2.693 | 0.542 |
| H19 | 2.032 | 1.460 | 0.538 |
| H20 | 0.007 | 3.566 | 2.768 |
| C21 | 1.118 | -1.753 | 0.193 |
| C22 | -1.418 | -2.646 | -2.300 |
| O23 | -0.615 | -0.840 | -1.260 |

Bonds of each atom but hydrogen, with their lengths:
C2: H14 1.076, C17 1.366, C22 1.427
C5: H8 1.084, C10 1.499, C21 1.343
C7: H1 1.080, C15 1.333, H20 1.083
C10: C5 1.499, H12 1.088, C13 1.536, H19 1.091
C13: H6 1.092, C10 1.536, H11 1.092, C15 1.495
C15: H4 1.085, C7 1.333, C13 1.495
C16: H9 1.073, C22 1.354, O23 1.360
C17: C2 1.366, C21 1.444, O23 1.367
C21: C5 1.343, C17 1.444, H18 1.083
C22: C2 1.427, H3 1.076, C16 1.354
O23: C16 1.360, C17 1.367

Double bonds: C5=C21, C7=C15
Aromatic bonds: C2:C17, C2:C22, C16:C22, C16:O23, C17:O23

SMILES: C=CCC/C=C\c1ccco1

Atoms in the order of the SMILES: C7, C15, C13, C10, C5, C21, C17, C2, C22, C16, O23


| atom | x (Å) | y (Å) | z (Å) |
| --- | --- | --- | --- |
| H1 | -0.639 | 0.839 | -2.602 |
| Si2 | -2.011 | 0.762 | -2.069 |
| N3 | -1.654 | 1.056 | 1.491 |
| H4 | -2.485 | 2.117 | -1.735 |
| C5 | 2.205 | -1.161 | -0.306 |
| C6 | -1.205 | 0.266 | 0.588 |
| H7 | -1.779 | -1.322 | -0.764 |
| H8 | 2.680 | -1.780 | -1.052 |
| H9 | 0.267 | -1.279 | -1.170 |
| F10 | 4.264 | -0.911 | 0.787 |
| C11 | 1.039 | 0.446 | 1.647 |
| C12 | 2.394 | 0.166 | 1.712 |
| C13 | 0.245 | -0.068 | 0.615 |
| H14 | -3.098 | -0.327 | -0.175 |
| C15 | 2.952 | -0.636 | 0.730 |
| H16 | -2.652 | 1.208 | 1.366 |
| H17 | -2.897 | 0.170 | -3.092 |
| H18 | 3.017 | 0.555 | 2.503 |
| H19 | 0.570 | 1.069 | 2.393 |
| C20 | 0.845 | -0.871 | -0.354 |
| C21 | -2.061 | -0.300 | -0.513 |

Bonds of each atom but hydrogen, with their lengths:
Si2: H1 1.474, H4 1.474, H17 1.477, C21 1.885
N3: C6 1.281, H16 1.017
C5: H8 1.079, C15 1.381, C20 1.391
C6: N3 1.281, C13 1.488, C21 1.505
F10: C15 1.342
C11: C12 1.385, C13 1.400, H19 1.079
C12: C11 1.385, C15 1.385, H18 1.079
C13: C6 1.488, C11 1.400, C20 1.394
C15: C5 1.381, F10 1.342, C12 1.385
C20: C5 1.391, H9 1.080, C13 1.394
C21: Si2 1.885, C6 1.505, H7 1.089, H14 1.091

Double bond: N3=C6
Aromatic bonds: C5:C15, C5:C20, C11:C12, C11:C13, C12:C15, C13:C20

SMILES: N=C(C[SiH3])c1ccc(F)cc1

Atoms in the order of the SMILES: N3, C6, C21, Si2, C13, C11, C12, C15, F10, C5, C20


| atom | x (Å) | y (Å) | z (Å) |
| --- | --- | --- | --- |
| H1 | -2.868 | 0.898 | -3.203 |
| H2 | -0.988 | -1.470 | -0.200 |
| H3 | 1.517 | 3.149 | -0.849 |
| H4 | 3.027 | -2.002 | 1.671 |
| C5 | 0.941 | -2.261 | 1.549 |
| H6 | -1.128 | 1.008 | 0.028 |
| H7 | -2.991 | 1.325 | -1.409 |
| C8 | 0.628 | -0.875 | 1.085 |
| H9 | 0.003 | 3.016 | 0.074 |
| N10 | -0.278 | -0.221 | 2.103 |
| C11 | 2.185 | -2.671 | 1.783 |
| H12 | 2.391 | -3.687 | 2.087 |
| H13 | 0.097 | -2.929 | 1.665 |
| C14 | -2.400 | 0.940 | -2.231 |
| O15 | 0.754 | 1.282 | -0.770 |
| C16 | -0.458 | 0.547 | -0.710 |
| H17 | -0.030 | 2.965 | -1.705 |
| O18 | 0.129 | 0.784 | 2.661 |
| H19 | 1.513 | -0.248 | 1.062 |
| C20 | -1.149 | 0.526 | -2.040 |
| C21 | 0.539 | 2.678 | -0.818 |
| O22 | -1.370 | -0.738 | 2.288 |
| H23 | 0.584 | -1.304 | -0.992 |
| H24 | -0.560 | 0.147 | -2.869 |
| C25 | -0.089 | -0.857 | -0.259 |

Bonds of each atom but hydrogen, with their lengths:
C5: C8 1.495, C11 1.331, H13 1.083
C8: C5 1.495, N10 1.512, H19 1.085, C25 1.523
N10: C8 1.512, O18 1.219, O22 1.222
C11: H4 1.081, C5 1.331, H12 1.080
C14: H1 1.080, H7 1.083, C20 1.331
O15: C16 1.419, C21 1.413
C16: H6 1.098, O15 1.419, C20 1.499, C25 1.520
O18: N10 1.219
C20: C14 1.331, C16 1.499, H24 1.085
C21: H3 1.086, H9 1.094, O15 1.413, H17 1.092
O22: N10 1.222
C25: H2 1.090, C8 1.523, C16 1.520, H23 1.091

Double bonds: C5=C11, N10=O22, C14=C20

SMILES: C=C[C@@H](C[C@H](C=C)[N+](=O)[O-])OC

Atoms in the order of the SMILES: C14, C20, C16, C25, C8, C5, C11, N10, O22, O18, O15, C21


| atom | x (Å) | y (Å) | z (Å) |
| --- | --- | --- | --- |
| C1 | -0.908 | 2.245 | -0.869 |
| O2 | 0.983 | -1.314 | 2.040 |
| O3 | -1.722 | 2.904 | -1.730 |
| C4 | 0.593 | 0.848 | 1.034 |
| H5 | 0.771 | -3.822 | 2.231 |
| C6 | -1.115 | 3.489 | -2.867 |
| H7 | -0.644 | 2.730 | -3.494 |
| C8 | 1.203 | 1.403 | -0.081 |
| C9 | -0.635 | -3.337 | 0.713 |
| H10 | -2.604 | 1.810 | 0.359 |
| H11 | 1.331 | -4.172 | 0.577 |
| C12 | 1.377 | 0.080 | 2.051 |
| H13 | -1.886 | -2.673 | -0.877 |
| H14 | -0.698 | -1.473 | -0.321 |
| C15 | 1.532 | -2.141 | 1.154 |
| H16 | -1.283 | 0.569 | 2.051 |
| H17 | 2.448 | 0.150 | 1.872 |
| C18 | 0.467 | 2.107 | -1.034 |
| H19 | 0.972 | 2.528 | -1.889 |
| H20 | -0.154 | -2.814 | -1.311 |
| S21 | 2.760 | -1.801 | 0.135 |
| C22 | 0.809 | -3.455 | 1.207 |
| H23 | -0.373 | 4.234 | -2.578 |
| H24 | -1.915 | 3.969 | -3.419 |
| H25 | 1.143 | 0.398 | 3.063 |
| O26 | -1.528 | -3.896 | 1.304 |
| C27 | -0.865 | -2.530 | -0.535 |
| H28 | 2.269 | 1.279 | -0.220 |
| C29 | -1.536 | 1.686 | 0.249 |
| C30 | -0.790 | 1.000 | 1.188 |

Bonds of each atom but hydrogen, with their lengths:
C1: O3 1.356, C18 1.392, C29 1.399
O2: C12 1.449, C15 1.331
O3: C1 1.356, C6 1.415
C4: C8 1.387, C12 1.496, C30 1.400
C6: O3 1.415, H7 1.091, H23 1.090, H24 1.084
C8: C4 1.387, C18 1.395, H28 1.082
C9: C22 1.531, O26 1.208, C27 1.504
C12: O2 1.449, C4 1.496, H17 1.088, H25 1.086
C15: O2 1.331, S21 1.632, C22 1.501
C18: C1 1.392, C8 1.395, H19 1.079
S21: C15 1.632
C22: H5 1.088, C9 1.531, H11 1.088, C15 1.501
O26: C9 1.208
C27: C9 1.504, H13 1.086, H14 1.091, H20 1.090
C29: C1 1.399, H10 1.081, C30 1.382
C30: C4 1.400, H16 1.083, C29 1.382

Double bonds: C9=O26, C15=S21
Aromatic bonds: C1:C18, C1:C29, C4:C8, C4:C30, C8:C18, C29:C30

SMILES: COc1ccc(COC(=S)CC(C)=O)cc1

Atoms in the order of the SMILES: C6, O3, C1, C29, C30, C4, C12, O2, C15, S21, C22, C9, C27, O26, C8, C18


| atom | x (Å) | y (Å) | z (Å) |
| --- | --- | --- | --- |
| C1 | -0.006 | 1.061 | 0.072 |
| F2 | -0.004 | 3.245 | -0.777 |
| H3 | -0.812 | 1.266 | 0.775 |
| C4 | 1.832 | -0.857 | 1.432 |
| C5 | -0.204 | 1.964 | -1.112 |
| H6 | 0.790 | -0.592 | -1.041 |
| H7 | -1.568 | -0.478 | -1.684 |
| F8 | 0.645 | 1.683 | -2.113 |
| C9 | 0.487 | -1.214 | 0.988 |
| O10 | -2.250 | -0.782 | 0.254 |
| C11 | -1.275 | -0.980 | -0.762 |
| H12 | 0.935 | 1.361 | 0.532 |
| H13 | 3.922 | -0.259 | 2.076 |
| C14 | 0.047 | -0.430 | -0.257 |
| H15 | -3.115 | -0.975 | -0.109 |
| H16 | -1.155 | -2.047 | -0.975 |
| H17 | -0.226 | -1.040 | 1.795 |
| F18 | -1.443 | 1.890 | -1.626 |
| C19 | 2.944 | -0.535 | 1.770 |
| H20 | 0.456 | -2.282 | 0.764 |

Bonds of each atom but hydrogen, with their lengths:
C1: H3 1.089, C5 1.502, H12 1.090, C14 1.528
F2: C5 1.339
C4: C9 1.461, C19 1.206
C5: C1 1.502, F2 1.339, F8 1.342, F18 1.343
F8: C5 1.342
C9: C4 1.461, C14 1.536, H17 1.091, H20 1.092
O10: C11 1.422, H15 0.958
C11: H7 1.090, O10 1.422, C14 1.518, H16 1.095
C14: C1 1.528, H6 1.092, C9 1.536, C11 1.518
F18: C5 1.343
C19: C4 1.206, H13 1.061

Triple bond: C4#C19

SMILES: C#CC[C@@H](CO)CC(F)(F)F

Atoms in the order of the SMILES: C19, C4, C9, C14, C11, O10, C1, C5, F18, F8, F2